Calculated electron affinities of radicals (gas phase, 298.15 K, from a machine-learned potential, ±2 kJ/mol)

| radical | anion | electron affinity (kJ/mol) |
| --- | --- | --- |
| COC(=O)[N]CC(C)C | COC(=O)[N-]CC(C)C | 256.3 |